Computed geometry (gas phase, Å, at the energy minimum)

C=CC(C=C)OC/C=C\[SiH3], C8H14OSi:

24
C8H14OSi
C 2.9416 -0.8216 0.8861
C 2.0182 -0.6926 -0.0634
C 1.0749 0.4684 -0.1917
C 0.9240 1.2598 1.0709
C 1.2339 2.5503 1.1751
O -0.1764 -0.0865 -0.5946
C -1.0852 0.8676 -1.0930
C -2.4152 0.2213 -1.2851
C -2.7542 -1.0020 -0.8611
Si -1.7254 -2.2345 0.0944
H 3.6026 -1.6753 0.9020
H 3.0640 -0.0792 1.6627
H 1.9079 -1.4470 -0.8329
H 1.4317 1.1329 -0.9914
H 0.5308 0.7116 1.9198
H 1.6243 3.1002 0.3283
H 1.1140 3.0881 2.1044
H -1.1810 1.7129 -0.4008
H -0.7189 1.2714 -2.0461
H -3.1397 0.8367 -1.8096
H -3.7715 -1.3094 -1.0844
H -1.2289 -1.7124 1.3806
H -2.6536 -3.3454 0.4144
H -0.6179 -2.8153 -0.6847

Rotational constants (GHz): 1.586, 0.723, 0.567

O[C@@H]1CCCc2ccccc2C1, C11H14O:

26
C11H14O
O 0.2348 1.8759 -1.5914
C 0.7909 0.5972 -1.8633
C -0.2525 -0.3710 -2.4105
C -1.3783 -0.7630 -1.4611
C -0.9146 -1.5034 -0.2019
C -0.3659 -0.5903 0.8610
C -1.0387 -0.4568 2.0746
C -0.5823 0.4057 3.0658
C 0.5651 1.1550 2.8467
C 1.2451 1.0279 1.6402
C 0.8008 0.1590 0.6437
C 1.5643 0.0627 -0.6515
H -0.1780 1.8400 -0.7233
H 1.5135 0.7735 -2.6615
H -0.6823 0.0865 -3.3031
H 0.2698 -1.2764 -2.7356
H -1.9482 0.1227 -1.1693
H -2.0693 -1.4056 -2.0093
H -1.7554 -2.0527 0.2225
H -0.1632 -2.2485 -0.4819
H -1.9360 -1.0387 2.2428
H -1.1229 0.4928 3.9977
H 0.9297 1.8330 3.6052
H 2.1403 1.6104 1.4641
H 2.4843 0.6383 -0.5515
H 1.8492 -0.9742 -0.8489

Rotational constants (GHz): 1.645, 0.808, 0.632

C=Cc1cccnc1SC, C8H9NS:

19
C8H9NS
C 0.7350 -0.2994 -3.1147
C 0.9556 -0.4448 -1.8051
C -0.0802 -0.3214 -0.7722
C -1.4030 -0.6729 -1.0105
C -2.3515 -0.5420 -0.0033
C -1.9318 -0.0762 1.2309
N -0.6661 0.2640 1.4985
C 0.2293 0.1475 0.5233
S 1.8901 0.6289 0.8620
C 1.7698 1.0155 2.6117
H -0.2412 -0.0400 -3.5017
H 1.5351 -0.4240 -3.8286
H 1.9593 -0.6642 -1.4598
H -1.6789 -1.0701 -1.9779
H -3.3839 -0.8129 -0.1659
H -2.6296 0.0283 2.0514
H 1.0790 1.8363 2.7739
H 1.4390 0.1467 3.1717
H 2.7740 1.3008 2.9163

Rotational constants (GHz): 1.532, 1.096, 0.647

CC(C)(C)C/N=C\CS, C7H15NS:

24
C7H15NS
C -1.1249 1.3417 1.6325
C -0.0977 0.3294 1.1348
C -0.7318 -1.0575 1.0786
C 1.1052 0.3144 2.0725
C 0.3313 0.7517 -0.2769
N 1.3407 -0.1469 -0.8064
C 1.2558 -0.6096 -1.9862
C 0.1966 -0.3593 -3.0218
S -0.9227 -1.7898 -3.1393
H -1.4645 1.0795 2.6350
H -1.9981 1.3724 0.9788
H -0.6957 2.3442 1.6744
H -1.6180 -1.0519 0.4390
H -1.0431 -1.3771 2.0738
H -0.0267 -1.7926 0.6901
H 0.7960 0.0207 3.0765
H 1.5583 1.3052 2.1349
H 1.8623 -0.3829 1.7204
H -0.5671 0.8249 -0.9001
H 0.7788 1.7479 -0.2195
H 2.0325 -1.3086 -2.2914
H 0.6600 -0.2937 -4.0051
H -0.3694 0.5497 -2.8506
H -1.2578 -1.8119 -1.8439

Rotational constants (GHz): 2.419, 0.675, 0.618